## Deprotonation enthalpies (computed, gas phase, 298.15 K, from a machine-learned potential, ±0.02 eV)

### CC(=O)OOC(=O)CO

ion formed	atom	deprotonation enthalpy (eV)
CC(=O)OOC(=O)C[O-]	O	15.469

### CC(=O)OOC(=O)CS

ion formed	atom	deprotonation enthalpy (eV)
CC(=O)OOC(=O)C[S-]	S	14.566

### CC(=O)OOC(=O)C[N+](=O)[O-]

ion formed	atom	deprotonation enthalpy (eV)
CC(=O)OOC(=O)[CH-][N+](=O)[O-]	C	14.148